Computed reaction enthalpies from bond strengths (gas phase, 298.15 K, bond dissociation enthalpies in kJ/mol, ±2 kJ/mol)

C=CNC(C=C)N(C)C + F -> C=CF + C=CC(N)N(C)C: ΔH 45.3 kJ/mol
  broken: C-N in C=CNC(C=C)N(C)C 419.9, F-H in F 570.3
  formed: C-F in C=CF 519.4, N-H in C=CC(N)N(C)C 425.5